Calculated enthalpies of homolysis (gas phase, 298.15 K, ±0.02 eV)

C=CCC=CCC=O

bond,radicals formed,enthalpy of homolysis (eV)
C-C,[CH2]C=CCC=C + [CH]=O,2.966
C-H,C=C[CH]C=CCC=O + [H],3.280
C-H,C=CCC=C[CH]C=O + [H],3.408
C-C,[CH]=C + [CH2]C=CCC=O,3.717
C-C,[CH2]C=C + [CH]=CCC=O,3.744
C-H,C=CCC=CC[C]=O + [H],3.853
C-C,[CH]=CCC=C + [CH2]C=O,4.063
C-H,C=[C]CC=CCC=O + [H],4.699
C-H,C=CC[C]=CCC=O + [H],4.702
C-H,C=CCC=[C]CC=O + [H],4.734
C-H,[CH]=CCC=CCC=O + [H],4.815

CC(=O)OC=CCC=O

bond,radicals formed,enthalpy of homolysis (eV)
C-C,[CH2]C=COC(C)=O + [CH]=O,2.931
C-O,C[C]=O + [O]C=CCC=O,3.184
C-H,CC(=O)OC=C[CH]C=O + [H],3.411
C-H,CC(=O)OC=CC[C]=O + [H],3.875
C-C,[CH3] + O=[C]OC=CCC=O,4.100
C-C,[CH]=COC(C)=O + [CH2]C=O,4.177
C-H,[CH2]C(=O)OC=CCC=O + [H],4.276
C-O,CC([O])=O + [CH]=CCC=O,4.366
C-H,CC(=O)OC=[C]CC=O + [H],4.867
C-H,CC(=O)O[C]=CCC=O + [H],4.912

CC(C)C=CCC=O

bond,radicals formed,enthalpy of homolysis (eV)
C-C,[CH2]C=CC(C)C + [CH]=O,2.979
C-C,[CH3] + C[CH]C=CCC=O,3.225
C-H,CC(C)C=C[CH]C=O + [H],3.428
C-H,C[C](C)C=CCC=O + [H],3.591
C-H,CC(C)C=CC[C]=O + [H],3.854
C-C,[CH]=CC(C)C + [CH2]C=O,4.058
C-C,C[CH]C + [CH]=CCC=O,4.316
C-H,[CH2]C(C)C=CCC=O + [H],4.448
C-H,CC(C)[C]=CCC=O + [H],4.700
C-H,CC(C)C=[C]CC=O + [H],4.724

CCC=CCC=O

bond,radicals formed,enthalpy of homolysis (eV)
C-C,[CH2]C=CCC + [CH]=O,2.970
C-C,[CH3] + [CH2]C=CCC=O,3.257
C-H,CCC=C[CH]C=O + [H],3.425
C-H,C[CH]C=CCC=O + [H],3.676
C-H,CCC=CC[C]=O + [H],3.853
C-C,[CH]=CCC + [CH2]C=O,4.075
C-C,[CH2]C + [CH]=CCC=O,4.358
C-H,[CH2]CC=CCC=O + [H],4.426
C-H,CC[C]=CCC=O + [H],4.688
C-H,CCC=[C]CC=O + [H],4.729

CN(C)C=CCC=O

bond,radicals formed,enthalpy of homolysis (eV)
C-N,[CH3] + C[N]C=CCC=O,2.900
C-C,[CH2]C=CN(C)C + [CH]=O,2.923
C-H,CN(C)C=C[CH]C=O + [H],3.214
C-H,CN(C)C=CC[C]=O + [H],3.861
C-H,[CH2]N(C)C=CCC=O + [H],3.976
C-C,[CH]=CN(C)C + [CH2]C=O,4.108
C-N,C[N]C + [CH]=CCC=O,4.166
C-H,CN(C)[C]=CCC=O + [H],4.590
C-H,CN(C)C=[C]CC=O + [H],4.790

COC=CC(N)C=O

bond,radicals formed,enthalpy of homolysis (eV)
C-O,[CH3] + NC(C=O)C=C[O],2.651
C-C,COC=C[CH]N + [CH]=O,2.798
C-N,COC=C[CH]C=O + [NH2],2.813
C-H,COC=C[C](N)C=O + [H],2.853
C-C,[CH]=COC + N[CH]C=O,3.333
C-H,COC=CC(N)[C]=O + [H],3.886
C-H,[CH2]OC=CC(N)C=O + [H],4.286
C-O,C[O] + [CH]=CC(N)C=O,4.394
N-H,COC=CC([NH])C=O + [H],4.409
C-H,CO[C]=CC(N)C=O + [H],4.756
C-H,COC=[C]C(N)C=O + [H],4.817

COC=CCC=O

bond,radicals formed,enthalpy of homolysis (eV)
C-O,[CH3] + [O]C=CCC=O,2.625
C-C,[CH2]C=COC + [CH]=O,2.956
C-H,COC=C[CH]C=O + [H],3.378
C-H,COC=CC[C]=O + [H],3.858
C-C,[CH]=COC + [CH2]C=O,4.090
C-H,[CH2]OC=CCC=O + [H],4.236
C-O,C[O] + [CH]=CCC=O,4.369
C-H,CO[C]=CCC=O + [H],4.757
C-H,COC=[C]CC=O + [H],4.792

CP(C)C(C=O)C=CN

bond,radicals formed,enthalpy of homolysis (eV)
C-P,C[P]C + NC=C[CH]C=O,1.947
C-C,CP(C)[CH]C=CN + [CH]=O,2.839
C-H,CP(C)[C](C=O)C=CN + [H],3.161
C-P,[CH3] + C[P]C(C=O)C=CN,3.227
N-H,CP(C)C(C=O)C=C[NH] + [H],3.819
C-H,CP(C)C([C]=O)C=CN + [H],3.926
C-C,CP(C)[CH]C=O + [CH]=CN,3.927
C-H,[CH2]P(C)C(C=O)C=CN + [H],4.244
C-N,[CH]=CC(C=O)P(C)C + [NH2],4.473
C-H,CP(C)C(C=O)C=[C]N + [H],4.651
C-H,CP(C)C([C]=CN)C=O + [H],4.777